Calculated conformers (isolated molecules, atoms numbered as in the SMILES, hydrogens last, ±0.004 eV):

CN(COc1ccccc1)C(=O)CS

conformer  shape                                                                                          ΔE (eV)
1          C1-N2-C3-O4 -58°; N2-C3-O4-C5 -70°; C3-O4-C5-C6 169°; C1-N2-C11-O12 -179°; N2-C11-C13-S14 82°  0.000
2          C1-N2-C3-O4 -53°; N2-C3-O4-C5 -65°; C3-O4-C5-C6 -22°; C1-N2-C11-O12 178°; N2-C11-C13-S14 71°   0.005
3          C1-N2-C3-O4 50°; N2-C3-O4-C5 67°; C3-O4-C5-C6 14°; C1-N2-C11-O12 -178°; N2-C11-C13-S14 -174°   0.037
4          C1-N2-C3-O4 -86°; N2-C3-O4-C5 179°; C3-O4-C5-C6 2°; C1-N2-C11-O12 -7°; N2-C11-C13-S14 82°      0.052
5          C1-N2-C3-O4 -50°; N2-C3-O4-C5 -67°; C3-O4-C5-C6 169°; C1-N2-C11-O12 179°; N2-C11-C13-S14 82°   0.059

CN(COc1ccccc1)C(=O)C[Si](C)(C)C

conformer  shape                                                                                           ΔE (eV)
1          C1-N2-C3-O4 -61°; N2-C3-O4-C5 -67°; C3-O4-C5-C6 163°; C1-N2-C11-O12 -176°; N2-C11-C13-Si14 96°  0.000
2          C1-N2-C3-O4 -60°; N2-C3-O4-C5 -68°; C3-O4-C5-C6 166°; C1-N2-C11-O12 -176°; N2-C11-C13-Si14 97°  0.001
3          C1-N2-C3-O4 52°; N2-C3-O4-C5 69°; C3-O4-C5-C6 12°; C1-N2-C11-O12 -179°; N2-C11-C13-Si14 100°    0.076
4          C1-N2-C3-O4 53°; N2-C3-O4-C5 72°; C3-O4-C5-C6 8°; C1-N2-C11-O12 -179°; N2-C11-C13-Si14 101°     0.078
5          C1-N2-C3-O4 51°; N2-C3-O4-C5 67°; C3-O4-C5-C6 -168°; C1-N2-C11-O12 178°; N2-C11-C13-Si14 -157°  0.089